Calculated geometry and vibrations (gas phase, Å, at the energy minimum)

**C#C[C@@]1(NN)CCNC[C@@]1(Br)N(C)CN, C9H18BrN5**

Vibrational wavenumbers, cm⁻¹: 54, 64, 96, 104, 113, 121, 135, 145, 172, 198, 208, 240, 245, 264, 290, 296, 339, 354, 370, 377, 431, 436, 459, 517, 544, 575, 620, 636, 644, 668, 682, 812, 832, 839, 850, 893, 937, 946, 970, 1004, 1037, 1051, 1071, 1089, 1112, 1136, 1149, 1159, 1171, 1200, 1210, 1245, 1255, 1281, 1317, 1321, 1348, 1353, 1372, 1391, 1399, 1442, 1453, 1463, 1484, 1496, 1499, 1501, 1508, 1516, 1520, 1549, 1650, 1677, 2167, 3005, 3039, 3040, 3047, 3060, 3099, 3110, 3116, 3150, 3166, 3171, 3448, 3460, 3479, 3494, 3504, 3588, 3591
Zero-point energy: 746 kJ/mol
Entropy at 298.15 K (vibrations below 60 cm^-1 counted as 60): 545.6 J/(mol K)
Rotational constants (GHz): 0.525, 0.467, 0.397

33
C9H18BrN5
C 2.993 -0.296 -0.029
C 1.831 -0.382 -0.338
C 0.404 -0.548 -0.664
N 0.082 0.214 -1.883
N 0.782 -0.331 -3.004
C 0.123 -2.052 -0.868
C 0.159 -2.853 0.421
N -0.787 -2.348 1.402
C -0.522 -0.970 1.722
C -0.380 0.014 0.552
Br -2.621 -0.136 -0.256
N -0.181 1.282 0.935
C -0.843 1.758 2.148
C 0.277 2.351 0.055
N -0.867 3.107 -0.421
H 4.022 -0.212 0.221
H -0.924 0.128 -1.999
H 0.971 0.434 -3.635
H 0.209 -1.006 -3.496
H -0.869 -2.141 -1.315
H 0.863 -2.419 -1.578
H 1.159 -2.815 0.861
H -0.067 -3.899 0.218
H -1.728 -2.410 1.028
H 0.437 -0.918 2.251
H -1.296 -0.614 2.393
H -0.771 2.839 2.164
H -0.372 1.344 3.037
H -1.900 1.489 2.124
H 0.894 3.012 0.664
H 0.887 1.913 -0.725
H -1.411 2.536 -1.058
H -0.555 3.926 -0.924

**COc1ccccc1COc1cnoc1S[C@@H]1CCCCNC1, C17H22N2O3S**

Vibrational wavenumbers, cm⁻¹: 18, 31, 42, 44, 55, 70, 83, 101, 113, 133, 141, 183, 202, 234, 236, 252, 268, 288, 298, 330, 339, 344, 383, 409, 446, 463, 480, 494, 541, 549, 555, 579, 591, 629, 641, 670, 688, 711, 727, 738, 772, 777, 788, 820, 840, 863, 873, 893, 896, 930, 936, 946, 972, 980, 1004, 1020, 1027, 1031, 1053, 1060, 1068, 1079, 1098, 1129, 1148, 1166, 1172, 1178, 1181, 1184, 1203, 1209, 1221, 1223, 1235, 1259, 1272, 1283, 1288, 1316, 1326, 1328, 1338, 1349, 1374, 1390, 1390, 1397, 1410, 1417, 1441, 1472, 1477, 1481, 1486, 1490, 1495, 1498, 1505, 1507, 1513, 1517, 1518, 1539, 1639, 1653, 1656, 3020, 3022, 3023, 3026, 3033, 3043, 3055, 3056, 3074, 3078, 3078, 3080, 3087, 3097, 3132, 3158, 3166, 3189, 3206, 3223, 3247, 3514
Zero-point energy: 985 kJ/mol
Entropy at 298.15 K (vibrations below 60 cm^-1 counted as 60): 638.3 J/(mol K)
Rotational constants (GHz): 0.414, 0.163, 0.132

45
C17H22N2O3S
C -0.491 -0.180 5.653
O 0.196 0.142 4.456
C -0.522 0.758 3.472
C -1.868 1.096 3.601
C -2.528 1.711 2.542
C -1.859 1.994 1.360
C -0.515 1.658 1.241
C 0.166 1.038 2.284
C 1.613 0.667 2.104
O 1.819 -0.135 0.933
C 1.280 -1.368 0.991
C 0.755 -2.094 2.094
N 0.330 -3.277 1.722
O 0.566 -3.369 0.364
C 1.132 -2.211 -0.071
S 1.539 -2.031 -1.739
C -0.087 -1.488 -2.411
C 0.036 -1.465 -3.936
C 1.154 -0.575 -4.484
C 0.826 0.915 -4.606
C -0.006 1.520 -3.467
N 0.221 1.021 -2.116
C -0.533 -0.172 -1.781
H 0.237 -0.672 6.290
H -1.323 -0.857 5.458
H -0.860 0.719 6.147
H -2.407 0.882 4.511
H -3.572 1.967 2.652
H -2.372 2.468 0.537
H 0.007 1.855 0.311
H 2.218 1.553 1.925
H 2.002 0.152 2.981
H 0.663 -1.796 3.125
H -0.799 -2.265 -2.127
H -0.930 -1.155 -4.347
H 0.203 -2.490 -4.271
H 1.438 -0.940 -5.472
H 2.040 -0.698 -3.860
H 1.768 1.461 -4.694
H 0.285 1.096 -5.538
H 0.150 2.601 -3.471
H -1.067 1.368 -3.672
H 1.205 0.884 -1.916
H -1.572 0.004 -2.076
H -0.537 -0.291 -0.696

**O=C(COC(F)(F)F)C(=O)C[C@@H]1CO1, C7H7F3O4**

Vibrational wavenumbers, cm⁻¹: 27, 32, 51, 56, 84, 94, 138, 184, 240, 272, 294, 345, 387, 446, 467, 485, 541, 564, 620, 641, 668, 750, 786, 825, 859, 875, 904, 949, 1016, 1021, 1083, 1103, 1139, 1169, 1170, 1193, 1207, 1239, 1277, 1294, 1319, 1336, 1341, 1414, 1438, 1479, 1480, 1533, 1766, 1798, 3080, 3081, 3119, 3135, 3141, 3162, 3219
Zero-point energy: 379 kJ/mol
Entropy at 298.15 K (vibrations below 60 cm^-1 counted as 60): 492.4 J/(mol K)
Rotational constants (GHz): 1.695, 0.323, 0.321

21
C7H7F3O4
O -1.123 1.013 0.950
C -0.697 0.212 0.160
C -1.057 -1.258 0.153
O -1.967 -1.571 1.196
C -3.257 -1.593 0.831
F -3.525 -2.606 -0.005
F -3.993 -1.744 1.913
F -3.636 -0.477 0.202
C 0.274 0.630 -0.947
O 0.373 -0.052 -1.941
C 1.090 1.866 -0.680
C 2.291 1.442 0.137
C 3.087 0.279 -0.242
O 2.135 0.193 0.830
H -0.150 -1.830 0.339
H -1.438 -1.546 -0.825
H 1.402 2.307 -1.625
H 0.490 2.576 -0.115
H 2.765 2.213 0.730
H 4.120 0.221 0.070
H 2.817 -0.277 -1.132

**O=C[C@@H]1COC(=O)[C@H]1c1ccc(C(F)(F)F)cc1, C12H9F3O3**

Vibrational wavenumbers, cm⁻¹: 6, 36, 46, 56, 82, 108, 131, 170, 181, 190, 258, 267, 316, 380, 405, 414, 435, 461, 514, 548, 585, 602, 621, 645, 663, 706, 720, 756, 785, 844, 859, 873, 895, 931, 947, 979, 994, 1014, 1039, 1081, 1092, 1108, 1132, 1141, 1171, 1177, 1207, 1211, 1217, 1225, 1258, 1300, 1321, 1344, 1359, 1361, 1380, 1410, 1424, 1453, 1531, 1563, 1630, 1670, 1776, 1858, 2947, 3041, 3050, 3057, 3140, 3193, 3193, 3213, 3214
Zero-point energy: 508 kJ/mol
Entropy at 298.15 K (vibrations below 60 cm^-1 counted as 60): 529.0 J/(mol K)
Rotational constants (GHz): 0.893, 0.205, 0.182

27
C12H9F3O3
O -1.096 1.876 -2.493
C -1.290 2.387 -1.417
C -0.335 2.279 -0.257
C 0.447 3.582 -0.040
O 1.657 3.187 0.610
C 1.909 1.866 0.397
O 2.880 1.328 0.831
C 0.791 1.269 -0.447
C 0.428 -0.151 -0.116
C 0.496 -0.631 1.191
C 0.094 -1.927 1.485
C -0.377 -2.751 0.469
C -0.857 -4.134 0.795
F -2.163 -4.141 1.103
F -0.211 -4.655 1.842
F -0.698 -4.974 -0.233
C -0.445 -2.285 -0.838
C -0.041 -0.988 -1.127
H -2.195 2.993 -1.240
H -0.904 2.047 0.647
H 0.698 4.058 -0.989
H -0.059 4.297 0.602
H 1.124 1.324 -1.488
H 0.887 -0.005 1.981
H 0.159 -2.300 2.497
H -0.803 -2.932 -1.625
H -0.097 -0.618 -2.141